# Conformers (computed, isolated molecules, atoms numbered as in the SMILES, hydrogens last, machine-learned potential, ±0.4 kJ/mol)

## CS(=O)(=O)[C@@H](Cl)CCc1ccc(F)cc1

conformer  shape                                                                     energy above the lowest (kJ/mol)
1          C1-S2-C5-Cl6 56°; S2-C5-C7-C8 175°; C5-C7-C8-C9 -58°; C7-C8-C9-C10 106°   0.00
2          C1-S2-C5-Cl6 50°; S2-C5-C7-C8 73°; C5-C7-C8-C9 59°; C7-C8-C9-C10 72°      2.26
3          C1-S2-C5-Cl6 -59°; S2-C5-C7-C8 171°; C5-C7-C8-C9 -57°; C7-C8-C9-C10 107°  4.28
4          C1-S2-C5-Cl6 55°; S2-C5-C7-C8 172°; C5-C7-C8-C9 -178°; C7-C8-C9-C10 92°   6.04

## C=CCC[C@@H](CC=O)C(C)(C)C

conformer  shape                                                                                    energy above the lowest (kJ/mol)
1          C1-C2-C3-C4 -128°; C2-C3-C4-C5 64°; C3-C4-C5-C6 60°; C4-C5-C6-C7 -93°; C5-C6-C7-O8 130°  0.00
2          C1-C2-C3-C4 0°; C2-C3-C4-C5 -178°; C3-C4-C5-C6 75°; C4-C5-C6-C7 -139°; C5-C6-C7-O8 9°    2.17
3          C1-C2-C3-C4 116°; C2-C3-C4-C5 178°; C3-C4-C5-C6 130°; C4-C5-C6-C7 -68°; C5-C6-C7-O8 -5°  2.46
4          C1-C2-C3-C4 111°; C2-C3-C4-C5 67°; C3-C4-C5-C6 62°; C4-C5-C6-C7 -99°; C5-C6-C7-O8 -10°   2.65
5          C1-C2-C3-C4 9°; C2-C3-C4-C5 73°; C3-C4-C5-C6 73°; C4-C5-C6-C7 -140°; C5-C6-C7-O8 9°      5.08

## CN(C)CC(=S)OCCF

conformer  shape                                                                                       energy above the lowest (kJ/mol)
1          C1-N2-C4-C5 -63°; N2-C4-C5-S6 97°; C4-C5-O7-C8 175°; C5-O7-C8-C9 -175°; O7-C8-C9-F10 69°    0.00
2          C1-N2-C4-C5 69°; N2-C4-C5-S6 -118°; C4-C5-O7-C8 -179°; C5-O7-C8-C9 -179°; O7-C8-C9-F10 71°  2.91
3          C1-N2-C4-C5 -69°; N2-C4-C5-S6 121°; C4-C5-O7-C8 180°; C5-O7-C8-C9 84°; O7-C8-C9-F10 68°     4.60
4          C1-N2-C4-C5 -65°; N2-C4-C5-S6 93°; C4-C5-O7-C8 176°; C5-O7-C8-C9 -177°; O7-C8-C9-F10 -180°  5.17
5          C1-N2-C4-C5 170°; N2-C4-C5-S6 124°; C4-C5-O7-C8 179°; C5-O7-C8-C9 -177°; O7-C8-C9-F10 179°  6.41

## CS(=O)(=O)[C@@H]1C(=O)N[C@@H]1c1ccc(Cl)cc1

conformer  shape                                 energy above the lowest (kJ/mol)
1          C1-S2-C5-C6 -70°; N8-C9-C10-C11 -14°  0.00
2          C1-S2-C5-C6 39°; N8-C9-C10-C11 176°   7.14
3          C1-S2-C5-C6 163°; N8-C9-C10-C11 153°  10.97

## CS(=O)(=O)[C@@H]1C(=O)N[C@H]1c1ccc(Cl)cc1

conformer  shape                                  energy above the lowest (kJ/mol)
1          C1-S2-C5-C6 -68°; N8-C9-C10-C11 -169°  0.00
2          C1-S2-C5-C6 -68°; N8-C9-C10-C11 1°     0.11
3          C1-S2-C5-C6 27°; N8-C9-C10-C11 14°     11.87
4          C1-S2-C5-C6 170°; N8-C9-C10-C11 -143°  18.12

## CCC(=O)OCC(C)C

conformer  shape                                                                  energy above the lowest (kJ/mol)
1          C1-C2-C3-O4 1°; C2-C3-O5-C6 -179°; C3-O5-C6-C7 84°; O5-C6-C7-C8 -178°  0.00
2          C1-C2-C3-O4 0°; C2-C3-O5-C6 180°; C3-O5-C6-C7 179°; O5-C6-C7-C8 175°   0.12
3          C1-C2-C3-O4 -1°; C2-C3-O5-C6 179°; C3-O5-C6-C7 -180°; O5-C6-C7-C8 63°  1.33
4          C1-C2-C3-O4 2°; C2-C3-O5-C6 -179°; C3-O5-C6-C7 106°; O5-C6-C7-C8 -63°  1.90
5          C1-C2-C3-O4 1°; C2-C3-O5-C6 -179°; C3-O5-C6-C7 105°; O5-C6-C7-C8 61°   2.82